Geometry and vibrations, calculated (isolated molecules, Å, at the energy minimum)

O=Cc1cn[nH]c1, C4H4N2O

11
O=Cc1cn[nH]c1 C4H4N2O
O 0.3149 0.0072 2.7648
C -0.1383 0.5621 1.7873
C 0.0098 0.0669 0.4257
C 0.6782 -1.0969 -0.0252
N 0.6026 -1.2243 -1.3391
N -0.1119 -0.1496 -1.7402
C -0.4865 0.6479 -0.7263
H -0.7058 1.5038 1.8887
H 1.2000 -1.8287 0.5654
H -0.3008 -0.0315 -2.7180
H -1.0622 1.5429 -0.8831

Harmonic vibrations (cm^-1): 134, 190, 268, 498, 556, 641, 690, 758, 833, 903, 944, 1012, 1014, 1055, 1163, 1230, 1309, 1410, 1412, 1449, 1504, 1600, 1750, 2933, 3268, 3272, 3682
Zero-point energy: 50.7 kcal/mol
Entropy at 298.15 K (vibrations below 60 cm^-1 counted as 60): 319.0 J/(mol K)
Rotational constants (GHz): 8.375, 2.001, 1.615

O=Cc1cn[nH]n1, C3H3N3O

10
O=Cc1cn[nH]n1 C3H3N3O
O -0.4285 2.5877 0.4690
C -0.5351 1.7092 -0.3553
C -0.1161 0.3267 -0.1061
C 0.4671 -0.2608 1.0280
N 0.6656 -1.5505 0.7795
N 0.2075 -1.6919 -0.4590
N -0.2693 -0.6159 -1.0427
H -0.9573 1.8937 -1.3546
H 0.7378 0.1825 1.9679
H 0.2283 -2.5808 -0.9266

Harmonic vibrations (cm^-1): 134, 198, 272, 510, 581, 686, 727, 766, 893, 986, 1015, 1030, 1146, 1222, 1240, 1343, 1391, 1438, 1497, 1554, 1760, 2985, 3292, 3669
Zero-point energy: 43.4 kcal/mol
Entropy at 298.15 K (vibrations below 60 cm^-1 counted as 60): 316.4 J/(mol K)
Rotational constants (GHz): 8.687, 2.069, 1.671

O=Cc1cnc(CCO)cn1, C7H8N2O2

19
O=Cc1cnc(CCO)cn1 C7H8N2O2
O 3.6454 -0.6648 2.3547
C 2.5518 -1.1751 2.4107
C 1.4442 -0.8321 1.4821
C 1.6028 0.1146 0.4770
N 0.6124 0.4155 -0.3624
C -0.5483 -0.2297 -0.1946
C -1.6788 0.0796 -1.1338
C -1.6437 1.5027 -1.6772
O -0.5864 1.7061 -2.5880
C -0.6941 -1.1714 0.8318
N 0.2896 -1.4800 1.6667
H 2.2922 -1.9386 3.1606
H 2.5450 0.6310 0.3574
H -1.6361 -0.6112 -1.9797
H -2.6245 -0.0996 -0.6187
H -1.5884 2.2121 -0.8447
H -2.5645 1.7001 -2.2222
H 0.2204 1.5215 -2.0939
H -1.6388 -1.6807 0.9740

Harmonic vibrations (cm^-1): 26, 78, 129, 144, 195, 238, 300, 336, 416, 424, 469, 552, 590, 619, 656, 758, 783, 873, 882, 928, 959, 974, 1024, 1051, 1076, 1105, 1180, 1220, 1239, 1255, 1264, 1317, 1351, 1390, 1401, 1410, 1453, 1469, 1512, 1519, 1576, 1624, 1763, 2981, 3009, 3037, 3086, 3106, 3179, 3204, 3758
Zero-point energy: 92.8 kcal/mol
Entropy at 298.15 K (vibrations below 60 cm^-1 counted as 60): 410.6 J/(mol K)
Rotational constants (GHz): 2.910, 0.593, 0.501

O=Cc1cnc(CO)cc1Oc1ccc(CO)c(B(O)O)c1, C14H14BNO6

36
O=Cc1cnc(CO)cc1Oc1ccc(CO)c(B(O)O)c1 C14H14BNO6
O 4.3519 -3.7089 0.5878
C 3.6195 -2.7997 0.2622
C 2.1464 -2.8858 0.3360
C 1.5335 -4.0387 0.8283
N 0.2196 -4.2072 0.9313
C -0.5535 -3.1871 0.5337
C -2.0368 -3.4156 0.6857
O -2.8342 -2.4745 -0.0050
C -0.0636 -1.9884 0.0335
C 1.3151 -1.8372 -0.0657
O 1.9132 -0.7250 -0.5681
C 1.1434 0.4205 -0.7112
C 0.9179 0.9055 -1.9853
C 0.1985 2.0886 -2.1258
C -0.2995 2.7682 -1.0171
C -1.0716 4.0399 -1.2459
O -2.4482 3.9289 -0.8606
C -0.0645 2.2681 0.2811
B -0.5704 2.9394 1.6211
O -1.6458 3.7538 1.7290
O 0.1399 2.6340 2.7452
C 0.6766 1.0917 0.4100
H 4.0284 -1.8493 -0.1077
H 2.1652 -4.8569 1.1486
H -2.2950 -3.3229 1.7401
H -2.2573 -4.4413 0.3862
H -2.8046 -2.6862 -0.9396
H -0.7478 -1.2067 -0.2569
H 1.3022 0.3695 -2.8408
H 0.0259 2.4885 -3.1167
H -1.0038 4.3343 -2.2940
H -0.6780 4.8531 -0.6395
H -2.8202 3.1596 -1.2993
H -2.1453 3.8481 0.9031
H -0.2507 3.0408 3.5219
H 0.8936 0.6989 1.3944

Harmonic vibrations (cm^-1): 12, 20, 34, 54, 72, 94, 102, 127, 134, 148, 154, 173, 208, 214, 239, 276, 289, 295, 312, 340, 365, 378, 424, 430, 446, 451, 480, 502, 516, 567, 572, 586, 607, 644, 677, 689, 714, 746, 751, 766, 819, 829, 860, 872, 888, 925, 939, 968, 969, 985, 988, 1000, 1026, 1028, 1035, 1084, 1093, 1141, 1155, 1170, 1195, 1198, 1208, 1226, 1241, 1267, 1291, 1300, 1308, 1314, 1363, 1381, 1384, 1404, 1412, 1423, 1429, 1436, 1460, 1494, 1513, 1520, 1527, 1608, 1629, 1641, 1650, 1744, 2997, 3052, 3053, 3103, 3115, 3175, 3191, 3194, 3209, 3226, 3628, 3826, 3844, 3853
Zero-point energy: 172.1 kcal/mol
Entropy at 298.15 K (vibrations below 60 cm^-1 counted as 60): 617.1 J/(mol K)
Rotational constants (GHz): 0.420, 0.156, 0.140

O=Cc1cnc(COB(O)O)c(F)n1, C6H6BFN2O4

20
O=Cc1cnc(COB(O)O)c(F)n1 C6H6BFN2O4
O -1.4974 -2.3737 3.5473
C -2.0975 -1.5498 2.8999
C -1.4724 -0.7640 1.8049
C -0.1433 -0.9211 1.4508
N 0.4106 -0.2045 0.4636
C -0.3651 0.6629 -0.1656
C 0.1968 1.4938 -1.2902
O 1.5937 1.3958 -1.3515
B 2.1541 0.2428 -1.8318
O 1.3793 -0.6612 -2.4965
O 3.4942 0.0380 -1.7006
C -1.7090 0.7889 0.2181
F -2.4637 1.6662 -0.4398
N -2.2726 0.1132 1.1716
H -3.1600 -1.3189 3.0739
H 0.4807 -1.6327 1.9709
H -0.0603 2.5394 -1.1275
H -0.2685 1.1762 -2.2263
H 1.8867 -1.4213 -2.7826
H 3.9136 0.7300 -1.1887

Harmonic vibrations (cm^-1): 34, 47, 65, 97, 125, 161, 216, 242, 247, 312, 333, 394, 422, 471, 474, 514, 532, 552, 604, 618, 644, 671, 765, 786, 810, 838, 947, 1007, 1010, 1020, 1027, 1044, 1134, 1190, 1213, 1291, 1304, 1325, 1379, 1390, 1435, 1455, 1461, 1488, 1508, 1598, 1626, 1765, 2982, 3045, 3104, 3216, 3890, 3890
Zero-point energy: 85.4 kcal/mol
Entropy at 298.15 K (vibrations below 60 cm^-1 counted as 60): 471.3 J/(mol K)
Rotational constants (GHz): 1.159, 0.408, 0.323

O=Cc1cnc(NC(=O)c2ccnnn2)nc1, C9H6N6O2

23
O=Cc1cnc(NC(=O)c2ccnnn2)nc1 C9H6N6O2
O -1.4554 -5.1805 -2.4686
C -0.8476 -4.8264 -1.4843
C -0.6389 -3.4174 -1.1136
C 0.0648 -3.0625 0.0270
N 0.2722 -1.7975 0.3903
C -0.2477 -0.8876 -0.4247
N -0.0870 0.4545 -0.1383
C 0.5431 1.0431 0.9276
O 1.0943 0.4978 1.8526
C 0.4920 2.5508 0.8559
C 1.0783 3.3093 1.8507
C 0.9644 4.6723 1.6750
N 0.3359 5.2083 0.6207
N -0.1997 4.4233 -0.2928
N -0.1284 3.1063 -0.1844
N -0.9460 -1.0983 -1.5550
C -1.1344 -2.3644 -1.8865
H -0.4051 -5.5648 -0.7932
H 0.4821 -3.8209 0.6800
H -0.4965 1.0920 -0.8093
H 1.5782 2.8446 2.6865
H 1.3747 5.3854 2.3752
H -1.6933 -2.5672 -2.7906

Harmonic vibrations (cm^-1): 29, 31, 64, 69, 107, 149, 168, 190, 195, 294, 316, 334, 368, 411, 431, 443, 492, 532, 651, 660, 683, 724, 737, 764, 817, 819, 824, 889, 894, 925, 962, 972, 1012, 1018, 1021, 1028, 1053, 1085, 1137, 1167, 1225, 1247, 1270, 1291, 1331, 1370, 1395, 1428, 1436, 1480, 1549, 1581, 1613, 1624, 1646, 1756, 1788, 2941, 3162, 3194, 3206, 3230, 3545
Zero-point energy: 98.3 kcal/mol
Entropy at 298.15 K (vibrations below 60 cm^-1 counted as 60): 495.2 J/(mol K)
Rotational constants (GHz): 1.951, 0.184, 0.168